Deprotonation enthalpies of C1CC2CCSCOC23CCCNC3C1 (calculated, isolated molecules, 298.15 K, ±0.6 kcal/mol)

ion formed	atom	deprotonation enthalpy (kcal/mol)
C1CC2CCSCOC23CCC[N-]C3C1	N	382.1